# Calculated conformers (isolated molecules, atoms numbered as in the SMILES, hydrogens last, machine-learned potential, ±0.4 kJ/mol)

## C=C[C@@H](C(=O)OC)C(=O)N(C#C[C@@H]1CS1)c1nnno1

conformer: shape | energy above the lowest (kJ/mol)
- 1: C1-C2-C3-C4 111°; C2-C3-C4-O5 109°; C3-C4-O6-C7 -179°; C2-C3-C8-O9 -9°; C3-C8-N10-C11 178° | 0.0
- 2: C1-C2-C3-C4 19°; C2-C3-C4-O5 -82°; C3-C4-O6-C7 -179°; C2-C3-C8-O9 -6°; C3-C8-N10-C11 0° | 0.2
- 3: C1-C2-C3-C4 111°; C2-C3-C4-O5 108°; C3-C4-O6-C7 -179°; C2-C3-C8-O9 -9°; C3-C8-N10-C11 178° | 0.4
- 4: C1-C2-C3-C4 106°; C2-C3-C4-O5 -60°; C3-C4-O6-C7 178°; C2-C3-C8-O9 -17°; C3-C8-N10-C11 -178° | 4.6
- 5: C1-C2-C3-C4 0°; C2-C3-C4-O5 105°; C3-C4-O6-C7 -178°; C2-C3-C8-O9 -5°; C3-C8-N10-C11 175° | 5.1

## C=C[C@@H](C(C)=O)[C@@H](C)[C@@H]1CCC[C@H](N)S1

- 1: C1-C2-C3-C4 106°; C2-C3-C4-C5 57°; C2-C3-C7-C8 64°; C3-C7-C9-C10 -68°; C12-C13-N14-H35 -62°; C7 on C9 equatorial; N14 on C13 equatorial | 0.0
- 2: C1-C2-C3-C4 121°; C2-C3-C4-C5 -47°; C2-C3-C7-C8 -55°; C3-C7-C9-C10 -175°; C12-C13-N14-H35 -179°; C7 on C9 axial; N14 on C13 axial | 8.6
- 3: C1-C2-C3-C4 113°; C2-C3-C4-C5 -106°; C2-C3-C7-C8 52°; C3-C7-C9-C10 74°; C12-C13-N14-H35 173°; C7 on C9 equatorial; N14 on C13 equatorial | 9.4
- 4: C1-C2-C3-C4 102°; C2-C3-C4-C5 13°; C2-C3-C7-C8 -66°; C3-C7-C9-C10 49°; C12-C13-N14-H35 -62°; C7 on C9 equatorial; N14 on C13 equatorial | 12.2
- 5: C1-C2-C3-C4 127°; C2-C3-C4-C5 -134°; C2-C3-C7-C8 163°; C3-C7-C9-C10 -94°; C12-C13-N14-H35 -63°; C7 on C9 equatorial; N14 on C13 equatorial | 12.6

## C=C[C@@H](C(C)=O)[C@@H](C)[C@H]1CCC[C@H](N)S1

- 1: C1-C2-C3-C4 113°; C2-C3-C4-C5 -91°; C2-C3-C7-C8 66°; C3-C7-C9-C10 -178°; C12-C13-N14-H35 -61°; C7 on C9 equatorial; N14 on C13 axial | 0.0
- 2: C1-C2-C3-C4 112°; C2-C3-C4-C5 -98°; C2-C3-C7-C8 64°; C3-C7-C9-C10 178°; C12-C13-N14-H35 52°; C7 on C9 equatorial; N14 on C13 axial | 12.1
- 3: C1-C2-C3-C4 114°; C2-C3-C4-C5 -36°; C2-C3-C7-C8 -59°; C3-C7-C9-C10 49°; C12-C13-N14-H35 178°; C7 on C9 axial; N14 on C13 equatorial | 12.7
- 4: C1-C2-C3-C4 111°; C2-C3-C4-C5 -98°; C2-C3-C7-C8 56°; C3-C7-C9-C10 167°; C12-C13-N14-H35 178°; C7 on C9 axial; N14 on C13 equatorial | 13.3
- 5: C1-C2-C3-C4 119°; C2-C3-C4-C5 -142°; C2-C3-C7-C8 -36°; C3-C7-C9-C10 -57°; C12-C13-N14-H35 -178°; C7 on C9 equatorial; N14 on C13 axial | 14.0

## C=C[C@@H](C(C)=O)[C@H](C)[C@@H]1CCC[C@@H](N)S1

- 1: C1-C2-C3-C4 115°; C2-C3-C4-C5 -94°; C2-C3-C7-C8 180°; C3-C7-C9-C10 -165°; C12-C13-N14-H35 63°; C7 on C9 axial; N14 on C13 equatorial | 0.0
- 2: C1-C2-C3-C4 0°; C2-C3-C4-C5 78°; C2-C3-C7-C8 172°; C3-C7-C9-C10 -178°; C12-C13-N14-H35 179°; C7 on C9 equatorial; N14 on C13 axial | 6.1
- 3: C1-C2-C3-C4 128°; C2-C3-C4-C5 -179°; C2-C3-C7-C8 75°; C3-C7-C9-C10 -54°; C12-C13-N14-H35 180°; C7 on C9 equatorial; N14 on C13 axial | 6.5
- 4: C1-C2-C3-C4 121°; C2-C3-C4-C5 -81°; C2-C3-C7-C8 -48°; C3-C7-C9-C10 -45°; C12-C13-N14-H35 -64°; C7 on C9 equatorial; N14 on C13 axial | 6.6
- 5: C1-C2-C3-C4 122°; C2-C3-C4-C5 -13°; C2-C3-C7-C8 79°; C3-C7-C9-C10 79°; C12-C13-N14-H35 60°; C7 on C9 equatorial; N14 on C13 axial | 10.7